Calculated reaction thermochemistry (gas phase, 298.15 K, ±0.03 eV)

reaction: type, heat of reaction (eV), ΔG (eV), log10 K
NC(=O)N1CCN(C(=O)O)CC1 + ClCl → NC(=O)N1CCN(C(=O)O)CC1Cl + Cl: chlorination of a saturated carbon, -1.442, -1.404, 23.7
NC(=O)N1CCN(C(=O)O)CC1 + O → N + O=C(O)N1CCN(C(=O)O)CC1: hydrolysis of the C(=O)-N bond, -0.078, -0.087, 1.5
COc1coc(C(C)C)n1 + ClCl → COc1coc(C(C)(C)Cl)n1 + Cl: chlorination of a saturated carbon, -1.308, -1.262, 21.3
COc1coc(C(C)C)n1 + O[N+](=O)[O-] → COc1nc(C(C)C)oc1[N+](=O)[O-] + O: nitration of the aromatic ring with nitric acid, -1.089, -1.024, 17.3